**Conformers (calculated, gas phase, atoms numbered as in the SMILES, hydrogens last, ±0.4 kJ/mol)**

**CP(C)NCn1nccc1C[C@@H]1CCCCC[C@]2(C)CCCN[C@@H]12**

{"conformer": "1", "shape": "C1-P2-N4-C5 88°; P2-N4-C5-N6 -68°; N4-C5-N6-N7 101°; C9-C10-C11-C12 51°; C10-C11-C12-C13 -164°; C17 on C18 equatorial; C19 on C18 axial; C12 on C24 equatorial", "delta_e_kj_per_mol": 0.00}
{"conformer": "2", "shape": "C1-P2-N4-C5 -58°; P2-N4-C5-N6 -94°; N4-C5-N6-N7 101°; C9-C10-C11-C12 -44°; C10-C11-C12-C13 65°; C17 on C18 equatorial; C19 on C18 axial; C12 on C24 equatorial; hydrogen bond N4-H···N23 2.19 Å", "delta_e_kj_per_mol": 0.87}
{"conformer": "3", "shape": "C1-P2-N4-C5 165°; P2-N4-C5-N6 66°; N4-C5-N6-N7 67°; C9-C10-C11-C12 -16°; C10-C11-C12-C13 -67°; C17 on C18 equatorial; C19 on C18 axial; C12 on C24 equatorial", "delta_e_kj_per_mol": 0.96}
{"conformer": "4", "shape": "C1-P2-N4-C5 93°; P2-N4-C5-N6 -70°; N4-C5-N6-N7 127°; C9-C10-C11-C12 113°; C10-C11-C12-C13 -71°; C17 on C18 equatorial; C19 on C18 axial; C12 on C24 equatorial", "delta_e_kj_per_mol": 4.07}
{"conformer": "5", "shape": "C1-P2-N4-C5 -59°; P2-N4-C5-N6 61°; N4-C5-N6-N7 -108°; C9-C10-C11-C12 -63°; C10-C11-C12-C13 -63°; C17 on C18 equatorial; C19 on C18 axial; C12 on C24 equatorial", "delta_e_kj_per_mol": 8.88}

**CP(C)NCn1nccc1C[C@@H]1CCCCC[C@]2(C)CCCN[C@H]12**

{"conformer": "1", "shape": "C1-P2-N4-C5 89°; P2-N4-C5-N6 -72°; N4-C5-N6-N7 -57°; C9-C10-C11-C12 102°; C10-C11-C12-C13 -61°; C17 on C18 axial; C19 on C18 equatorial; C12 on C24 equatorial", "delta_e_kj_per_mol": 0.00}
{"conformer": "2", "shape": "C1-P2-N4-C5 160°; P2-N4-C5-N6 -159°; N4-C5-N6-N7 -70°; C9-C10-C11-C12 97°; C10-C11-C12-C13 89°; C17 on C18 axial; C19 on C18 equatorial; C12 on C24 equatorial", "delta_e_kj_per_mol": 11.76}
{"conformer": "3", "shape": "C1-P2-N4-C5 -44°; P2-N4-C5-N6 -63°; N4-C5-N6-N7 117°; C9-C10-C11-C12 111°; C10-C11-C12-C13 -62°; C17 on C18 axial; C19 on C18 equatorial; C12 on C24 equatorial", "delta_e_kj_per_mol": 12.76}
{"conformer": "4", "shape": "C1-P2-N4-C5 31°; P2-N4-C5-N6 70°; N4-C5-N6-N7 -113°; C9-C10-C11-C12 -72°; C10-C11-C12-C13 -65°; C17 on C18 axial; C19 on C18 equatorial; C12 on C24 equatorial", "delta_e_kj_per_mol": 15.61}
{"conformer": "5", "shape": "C1-P2-N4-C5 -165°; P2-N4-C5-N6 -76°; N4-C5-N6-N7 -37°; C9-C10-C11-C12 69°; C10-C11-C12-C13 -163°", "delta_e_kj_per_mol": 17.04}

**NNc1cccc(S(=O)(=O)N[C@@H]2C[C@H]3CCSC[C@@H]3C2)c1**

{"conformer": "1", "shape": "H22-N1-N2-C3 83°; N1-N2-C3-C4 160°; C6-C7-S8-O9 -143°; C7-S8-N11-C12 -85°; S8-N11-C12-C13 -78°; C13 on C14 equatorial; C20 on C19 equatorial", "delta_e_kj_per_mol": 0.00}
{"conformer": "2", "shape": "H22-N1-N2-C3 84°; N1-N2-C3-C4 -25°; C6-C7-S8-O9 7°; C7-S8-N11-C12 85°; S8-N11-C12-C13 -90°; C13 on C14 equatorial; C20 on C19 equatorial", "delta_e_kj_per_mol": 2.24}
{"conformer": "3", "shape": "H22-N1-N2-C3 35°; N1-N2-C3-C4 -159°; C6-C7-S8-O9 -10°; C7-S8-N11-C12 92°; S8-N11-C12-C13 63°; C13 on C14 equatorial; C20 on C19 equatorial", "delta_e_kj_per_mol": 3.61}
{"conformer": "4", "shape": "H22-N1-N2-C3 -148°; N1-N2-C3-C4 24°; C6-C7-S8-O9 -147°; C7-S8-N11-C12 -84°; S8-N11-C12-C13 -78°; C13 on C14 equatorial; C20 on C19 equatorial", "delta_e_kj_per_mol": 3.67}
{"conformer": "5", "shape": "H22-N1-N2-C3 -146°; N1-N2-C3-C4 24°; C6-C7-S8-O9 15°; C7-S8-N11-C12 86°; S8-N11-C12-C13 -166°; C13 on C14 equatorial; C20 on C19 equatorial", "delta_e_kj_per_mol": 6.69}

**NNc1cccc(S(=O)(=O)N[C@@H]2C[C@H]3CCSC[C@H]3C2)c1**

{"conformer": "1", "shape": "H22-N1-N2-C3 -81°; N1-N2-C3-C4 -163°; C6-C7-S8-O9 -31°; C7-S8-N11-C12 58°; S8-N11-C12-C13 -165°", "delta_e_kj_per_mol": 0.00}
{"conformer": "2", "shape": "H22-N1-N2-C3 83°; N1-N2-C3-C4 -23°; C6-C7-S8-O9 171°; C7-S8-N11-C12 -84°; S8-N11-C12-C13 -81°; C13 on C14 equatorial; C20 on C19 axial", "delta_e_kj_per_mol": 1.80}
{"conformer": "3", "shape": "H22-N1-N2-C3 83°; N1-N2-C3-C4 160°; C6-C7-S8-O9 123°; C7-S8-N11-C12 93°; S8-N11-C12-C13 -69°", "delta_e_kj_per_mol": 2.85}
{"conformer": "4", "shape": "H22-N1-N2-C3 -84°; N1-N2-C3-C4 -158°; C6-C7-S8-O9 56°; C7-S8-N11-C12 -93°; S8-N11-C12-C13 179°", "delta_e_kj_per_mol": 3.08}
{"conformer": "5", "shape": "H22-N1-N2-C3 36°; N1-N2-C3-C4 -160°; C6-C7-S8-O9 -19°; C7-S8-N11-C12 -51°; S8-N11-C12-C13 -71°", "delta_e_kj_per_mol": 4.61}

**NNc1cccc(S(=O)(=O)N[C@H]2C[C@H]3CCSC[C@H]3C2)c1**

{"conformer": "1", "shape": "H22-N1-N2-C3 36°; N1-N2-C3-C4 -159°; C6-C7-S8-O9 164°; C7-S8-N11-C12 -62°; S8-N11-C12-C13 89°; C13 on C14 equatorial; C20 on C19 axial", "delta_e_kj_per_mol": 0.00}
{"conformer": "2", "shape": "H22-N1-N2-C3 83°; N1-N2-C3-C4 -24°; C6-C7-S8-O9 155°; C7-S8-N11-C12 61°; S8-N11-C12-C13 150°; C13 on C14 axial; C20 on C19 equatorial", "delta_e_kj_per_mol": 3.23}
{"conformer": "3", "shape": "H22-N1-N2-C3 35°; N1-N2-C3-C4 24°; C6-C7-S8-O9 168°; C7-S8-N11-C12 -58°; S8-N11-C12-C13 163°; C13 on C14 axial; C20 on C19 equatorial", "delta_e_kj_per_mol": 4.21}
{"conformer": "4", "shape": "H22-N1-N2-C3 93°; N1-N2-C3-C4 -159°; C6-C7-S8-O9 10°; C7-S8-N11-C12 -93°; S8-N11-C12-C13 74°; C13 on C14 equatorial; C20 on C19 axial", "delta_e_kj_per_mol": 6.02}
{"conformer": "5", "shape": "H22-N1-N2-C3 -84°; N1-N2-C3-C4 25°; C6-C7-S8-O9 147°; C7-S8-N11-C12 84°; S8-N11-C12-C13 77°; C13 on C14 equatorial; C20 on C19 axial", "delta_e_kj_per_mol": 6.81}

**OC(O)(c1[nH]cnc1Cl)n1cncn1**

{"conformer": "1", "shape": "H15-O1-C2-O3 79°; O1-C2-O3-H16 67°; O1-C2-C4-N5 23°; O1-C2-N10-C11 -157°; hydrogen bond O1-H···N14 2.07 Å", "delta_e_kj_per_mol": 0.00}
{"conformer": "2", "shape": "H15-O1-C2-O3 -97°; O1-C2-O3-H16 44°; O1-C2-C4-N5 113°; O1-C2-N10-C11 152°; hydrogen bond O1-H···N14 2.03 Å", "delta_e_kj_per_mol": 0.68}
{"conformer": "3", "shape": "H15-O1-C2-O3 75°; O1-C2-O3-H16 -176°; O1-C2-C4-N5 -149°; O1-C2-N10-C11 -5°; hydrogen bond N5-H···N14 2.13 Å", "delta_e_kj_per_mol": 3.53}